**Reaction enthalpies from bond strengths, calculated (isolated molecules, 298.15 K, bond dissociation enthalpies in kcal/mol, machine-learned potential, ±0.4 kcal/mol)**

C=C=CC + C → C=C=CCC + [H][H]
Broken: C-H in C=C=CC 89.0, C-H in C 104.7
Formed: C-C in C=C=CCC 77.1, H-H in [H][H] 104.1
ΔH = 193.7 - 181.2 = 12.5 kcal/mol